# Geometry and vibrations (calculated, isolated molecules, Å, at the energy minimum)

## OCCCO[SiH2]F, C3H9FO2Si

Vibrational wavenumbers, cm⁻¹: 37, 93, 114, 164, 206, 250, 336, 351, 407, 542, 701, 753, 777, 812, 861, 889, 954, 984, 995, 1040, 1093, 1115, 1155, 1216, 1278, 1327, 1388, 1398, 1416, 1434, 1471, 1518, 1528, 2287, 2329, 3034, 3041, 3050, 3089, 3100, 3102, 3856
Zero-point energy: 79.3 kcal/mol
Entropy at 298.15 K (vibrations below 60 cm^-1 counted as 60): 386.1 J/(mol K)
Rotational constants (GHz): 3.119, 1.609, 1.182

16
OCCCO[SiH2]F
H -1.21 0.63 -2.38
H 1.27 0.91 -1.29
H 0.52 1.66 2.96
H -0.76 1.33 -0.84
F 1.54 1.65 0.70
H -0.62 -2.04 0.90
O -0.32 -0.08 1.39
O 0.75 0.39 -1.90
C -1.07 -0.80 -0.79
H -0.99 -1.63 -1.49
H 2.08 -0.13 2.28
Si 0.97 0.76 1.89
C -0.24 -1.13 0.43
H -2.11 -0.69 -0.51
H 0.80 -1.31 0.13
C -0.61 0.48 -1.49

## C=CC[C@H]1CC[C@@H](C2CCC2)CC1, C13H22

Vibrational wavenumbers, cm⁻¹: 32, 51, 71, 97, 131, 134, 205, 223, 246, 299, 349, 362, 402, 411, 450, 453, 485, 607, 648, 733, 754, 788, 788, 801, 863, 878, 909, 924, 929, 934, 939, 955, 963, 972, 997, 1028, 1033, 1045, 1066, 1084, 1096, 1121, 1126, 1142, 1183, 1197, 1201, 1223, 1225, 1256, 1260, 1262, 1274, 1280, 1291, 1300, 1306, 1322, 1334, 1345, 1369, 1378, 1384, 1388, 1395, 1403, 1420, 1458, 1481, 1483, 1483, 1489, 1493, 1495, 1506, 1516, 1689, 2968, 3002, 3009, 3012, 3024, 3027, 3030, 3033, 3045, 3049, 3054, 3057, 3059, 3065, 3075, 3081, 3109, 3112, 3128, 3137, 3159, 3231
Zero-point energy: 203.1 kcal/mol
Entropy at 298.15 K (vibrations below 60 cm^-1 counted as 60): 476.0 J/(mol K)
Rotational constants (GHz): 1.439, 0.424, 0.399

35
C=CC[C@H]1CC[C@@H](C2CCC2)CC1
C -0.42 -1.84 0.73
H 0.59 2.40 1.57
C 0.85 -0.30 -0.78
H -2.18 -2.23 2.13
H 0.26 0.40 -2.71
C -1.26 0.48 0.30
C -0.53 -0.72 -0.28
H -0.73 0.81 1.19
C 1.31 2.61 0.79
C 0.75 0.81 -1.83
C -1.71 -2.56 1.20
H -0.31 2.60 -2.27
H 1.16 -3.45 0.42
H -2.04 1.29 -1.52
H -2.26 0.19 0.62
C -0.04 2.04 -1.36
C 0.79 3.04 -0.54
H 2.95 2.25 2.08
H 0.15 -1.50 1.60
H 0.16 3.93 -0.39
H -1.10 -1.10 -1.14
C -1.37 1.62 -0.72
H 3.37 2.75 0.35
H -2.46 -2.55 0.40
C 0.11 -3.22 0.27
H -0.15 -3.40 -0.78
H 1.45 0.04 0.07
H 1.37 -1.16 -1.22
C -0.92 -3.88 1.21
H -1.42 -4.78 0.87
H -1.85 2.49 -0.26
H 1.75 1.12 -2.14
H -0.49 -4.07 2.20
C 2.61 2.53 1.09
H 1.63 3.36 -1.16

## CC(=O)C(=O)CC=O, C5H6O3

Vibrational wavenumbers, cm⁻¹: 42, 70, 118, 125, 142, 241, 328, 366, 514, 535, 585, 679, 731, 821, 908, 960, 1027, 1046, 1124, 1215, 1306, 1332, 1400, 1413, 1435, 1470, 1474, 1765, 1768, 1784, 2966, 3054, 3061, 3119, 3129, 3175
Zero-point energy: 64.7 kcal/mol
Entropy at 298.15 K (vibrations below 60 cm^-1 counted as 60): 389.6 J/(mol K)
Rotational constants (GHz): 2.860, 1.747, 1.476

14
CC(=O)C(=O)CC=O
H 0.18 2.80 1.25
C 0.56 1.78 1.28
O -0.52 1.52 -0.85
O -1.70 -1.21 0.58
H 0.12 1.25 2.13
C -1.35 -1.58 -0.51
C 0.18 1.06 0.03
H 1.64 1.76 1.42
C 0.76 -0.35 -0.16
H -0.18 -0.74 -2.06
H -2.00 -2.22 -1.13
C -0.01 -1.24 -1.10
O 1.77 -0.68 0.41
H 0.56 -2.15 -1.29

## CP(C)C[C@@H](CO)CCO, C7H17O2P

Vibrational wavenumbers, cm⁻¹: 41, 55, 76, 106, 148, 170, 189, 202, 212, 224, 243, 276, 285, 295, 322, 408, 477, 554, 568, 683, 729, 744, 788, 805, 830, 868, 888, 924, 950, 965, 994, 1045, 1060, 1099, 1117, 1122, 1179, 1188, 1230, 1264, 1292, 1317, 1332, 1339, 1363, 1384, 1392, 1415, 1428, 1444, 1458, 1467, 1471, 1477, 1481, 1482, 1510, 1518, 3005, 3010, 3023, 3025, 3025, 3028, 3040, 3057, 3070, 3090, 3094, 3112, 3112, 3127, 3127, 3779, 3861
Zero-point energy: 149.4 kcal/mol
Entropy at 298.15 K (vibrations below 60 cm^-1 counted as 60): 481.3 J/(mol K)
Rotational constants (GHz): 1.982, 0.518, 0.497

27
CP(C)C[C@@H](CO)CCO
C 0.23 -1.26 1.38
H 2.51 0.06 0.23
H 0.75 -1.25 -1.21
C -1.41 -1.05 -3.16
C 0.16 -0.35 -0.95
C 2.14 0.91 2.16
H 2.36 -0.04 2.65
H -2.24 1.49 -0.50
H -0.92 -2.01 -3.29
H -0.54 -1.91 0.97
H 0.53 0.46 -1.59
H -3.22 1.04 -1.88
H -1.58 1.65 -2.13
H -0.82 -0.28 -3.66
O -0.07 -0.96 2.75
H 1.72 1.63 0.18
C 0.38 -0.01 0.53
H 1.17 -1.82 1.38
C -2.21 1.04 -1.49
H -0.40 0.69 0.85
H -2.39 -1.11 -3.63
H 0.50 0.97 3.12
H 3.06 1.51 2.18
H -1.02 -1.04 2.86
O 1.17 1.63 2.89
C 1.74 0.68 0.71
P -1.60 -0.69 -1.37

## NC(=O)C[C@@](N)(O)c1ccc(F)cc1, C9H11FN2O2

Vibrational wavenumbers, cm⁻¹: 34, 50, 65, 92, 169, 218, 232, 236, 296, 341, 362, 378, 395, 409, 426, 492, 509, 522, 543, 580, 624, 643, 650, 668, 737, 787, 835, 838, 852, 877, 901, 937, 959, 972, 991, 1035, 1081, 1105, 1123, 1149, 1175, 1240, 1259, 1262, 1269, 1292, 1318, 1328, 1422, 1437, 1457, 1478, 1552, 1631, 1643, 1657, 1666, 1740, 3059, 3114, 3198, 3210, 3217, 3228, 3494, 3579, 3608, 3694, 3751
Zero-point energy: 124.5 kcal/mol
Entropy at 298.15 K (vibrations below 60 cm^-1 counted as 60): 473.0 J/(mol K)
Rotational constants (GHz): 1.818, 0.325, 0.310

25
NC(=O)C[C@@](N)(O)c1ccc(F)cc1
H -2.23 -4.24 0.54
C -1.00 -1.16 0.04
N -2.05 -3.26 0.66
C 0.78 2.64 1.42
H 0.27 -1.78 -1.98
F 0.69 4.85 0.64
H 0.29 3.85 -1.71
H 0.84 0.56 1.94
O 0.48 -0.84 -1.83
H 2.30 -0.99 0.08
N 1.39 -1.36 0.33
C 0.49 0.83 -0.16
H 0.95 3.01 2.42
C 0.33 1.76 -1.18
C -1.18 -2.65 -0.17
H 1.39 -2.34 0.07
H 0.17 1.40 -2.19
H -1.14 -0.90 1.09
H -2.51 -2.76 1.40
C 0.40 3.12 -0.92
H -1.77 -0.64 -0.54
O -0.59 -3.26 -1.05
C 0.62 3.53 0.38
C 0.37 -0.66 -0.43
C 0.71 1.28 1.14

## O=C(Nc1ccccc1F)[C@@H]1CCC[C@@H]1/C=N/O, C13H15FN2O2

Vibrational wavenumbers, cm⁻¹: 14, 31, 61, 74, 83, 103, 116, 164, 198, 206, 224, 237, 290, 305, 333, 398, 402, 432, 457, 475, 515, 549, 566, 576, 598, 608, 679, 732, 751, 767, 776, 792, 836, 854, 878, 881, 891, 922, 949, 959, 974, 992, 999, 1003, 1026, 1052, 1060, 1102, 1121, 1139, 1173, 1176, 1210, 1223, 1239, 1246, 1277, 1284, 1288, 1297, 1308, 1314, 1335, 1345, 1358, 1372, 1389, 1440, 1488, 1491, 1498, 1518, 1520, 1576, 1644, 1669, 1696, 1743, 3020, 3045, 3057, 3073, 3086, 3091, 3120, 3135, 3135, 3195, 3208, 3220, 3257, 3636, 3847
Zero-point energy: 167.8 kcal/mol
Entropy at 298.15 K (vibrations below 60 cm^-1 counted as 60): 543.2 J/(mol K)
Rotational constants (GHz): 0.802, 0.210, 0.196

33
O=C(Nc1ccccc1F)[C@@H]1CCC[C@@H]1/C=N/O
C 1.13 -2.55 -0.33
H 2.16 2.33 -0.56
H 2.90 4.53 0.29
H -2.49 -0.67 -0.09
C 0.32 0.25 -0.80
C -2.03 -2.78 -0.54
C -0.58 -0.92 -1.15
O 1.44 0.36 -1.26
H 1.45 5.85 1.80
N 0.87 -3.50 0.48
H 0.76 -2.13 -2.36
H -1.09 -0.63 -2.07
C -0.11 4.38 1.81
C 1.13 4.88 1.43
H -3.03 -2.79 -0.97
H -1.18 -1.36 0.88
C 0.18 -2.23 -1.44
C -0.50 3.16 1.32
C -0.98 -3.22 -1.57
O 1.88 -3.61 1.46
C 0.29 2.39 0.46
H 1.58 -4.35 1.98
C -1.63 -1.35 -0.12
F -1.71 2.65 1.67
C 1.94 4.14 0.58
H -0.78 4.92 2.46
H -2.03 -3.44 0.32
H -0.65 -4.25 -1.42
H -1.16 0.96 0.39
N -0.24 1.17 0.04
H -1.38 -3.14 -2.58
H 2.03 -1.95 -0.21
C 1.54 2.90 0.10